# Calculated electron affinities of radicals (gas phase, 298.15 K, from a machine-learned potential, ±0.6 kcal/mol)

| radical | anion | electron affinity (kcal/mol) |
| --- | --- | --- |
| [CH2]C(=O)COC(=O)NCF | [CH2-]C(=O)COC(=O)NCF | 52.9 |
| CC(=O)[CH]OC(=O)NCF | CC(=O)[CH-]OC(=O)NCF | 56.5 |
| CC(=O)COC(=O)[N]CF | CC(=O)COC(=O)[N-]CF | 77.9 |
| [CH2]C(=O)COC(=O)NCNC(C)=O | [CH2-]C(=O)COC(=O)NCNC(C)=O | 61.3 |
| CC(=O)[CH]OC(=O)NCNC(C)=O | CC(=O)[CH-]OC(=O)NCNC(C)=O | 60.8 |
| CC(=O)COC(=O)NC[N]C(C)=O | CC(=O)COC(=O)NC[N-]C(C)=O | 77.1 |
| [CH2]C(=O)NCNC(=O)OCC(C)=O | [CH2-]C(=O)NCNC(=O)OCC(C)=O | 49.5 |
| [CH2]C(=O)COC(=O)NCO | [CH2-]C(=O)COC(=O)NCO | 60.6 |
| CC(=O)[CH]OC(=O)NCO | CC(=O)[CH-]OC(=O)NCO | 56.5 |
| CC(=O)COC(=O)[N]CO | CC(=O)COC(=O)[N-]CO | 75.0 |
| CC(=O)COC(=O)NC[O] | CC(=O)COC(=O)NC[O-] | 62.8 |
| [CH2]C(=O)COC(=O)NCS | [CH2-]C(=O)COC(=O)NCS | 55.1 |
| CC(=O)[CH]OC(=O)NCS | CC(=O)[CH-]OC(=O)NCS | 49.5 |
| CC(=O)COC(=O)[N]CS | CC(=O)COC(=O)[N-]CS | 73.2 |
| CC(=O)COC(=O)NC[S] | CC(=O)COC(=O)NC[S-] | 63.0 |
| [CH2]C(=O)COC(=O)NCS(C)(=O)=O | [CH2-]C(=O)COC(=O)NCS(C)(=O)=O | 61.6 |
| CC(=O)[CH]OC(=O)NCS(C)(=O)=O | CC(=O)[CH-]OC(=O)NCS(C)(=O)=O | 56.9 |
| CC(=O)COC(=O)[N]CS(C)(=O)=O | CC(=O)COC(=O)[N-]CS(C)(=O)=O | 89.0 |
| CC(=O)COC(=O)N[CH]S(C)(=O)=O | CC(=O)COC(=O)N[CH-]S(C)(=O)=O | 51.0 |
| [CH2]S(=O)(=O)CNC(=O)OCC(C)=O | [CH2-]S(=O)(=O)CNC(=O)OCC(C)=O | 62.9 |
| [CH2]C(=O)NCNC(=O)OCC#N | [CH2-]C(=O)NCNC(=O)OCC#N | 48.6 |
| CC(=O)[N]CNC(=O)OCC#N | CC(=O)[N-]CNC(=O)OCC#N | 78.8 |
| CC(=O)NC[N]C(=O)OCC#N | CC(=O)NC[N-]C(=O)OCC#N | 82.3 |
| CC(=O)NCNC(=O)O[CH]C#N | CC(=O)NCNC(=O)O[CH-]C#N | 41.6 |
| [CH2]C(=O)NCNC(=O)OCC(=O)O | [CH2-]C(=O)NCNC(=O)OCC(=O)O | 52.4 |
| CC(=O)[N]CNC(=O)OCC(=O)O | CC(=O)[N-]CNC(=O)OCC(=O)O | 77.2 |
| CC(=O)NC[N]C(=O)OCC(=O)O | CC(=O)NC[N-]C(=O)OCC(=O)O | 76.8 |
| CC(=O)NCNC(=O)O[CH]C(=O)O | CC(=O)NCNC(=O)O[CH-]C(=O)O | 53.4 |
| CC(=O)NCNC(=O)OCC([O])=O | CC(=O)NCNC(=O)OCC(=O)[O-] | 102.8 |
| [CH2]C(=O)NCNC(=O)OCC(C)(C)C | [CH2-]C(=O)NCNC(=O)OCC(C)(C)C | 45.4 |
| CC(=O)[N]CNC(=O)OCC(C)(C)C | CC(=O)[N-]CNC(=O)OCC(C)(C)C | 72.2 |
| CC(=O)NC[N]C(=O)OCC(C)(C)C | CC(=O)NC[N-]C(=O)OCC(C)(C)C | 73.2 |